## Conformers (computed, isolated molecules, atoms numbered as in the SMILES, hydrogens last, machine-learned potential, ±0.1 kcal/mol)

### Cc1ccc(C(=O)CS(C)(=O)=O)cc1

conformer: shape, ΔE (kcal/mol)
1: C4-C5-C6-O7 -13°; C5-C6-C8-S9 96°; C6-C8-S9-C10 63°, 0.00
2: C4-C5-C6-O7 -167°; C5-C6-C8-S9 -96°; C6-C8-S9-C10 -65°, 0.01
3: C4-C5-C6-O7 13°; C5-C6-C8-S9 -96°; C6-C8-S9-C10 -63°, 0.05

### CO/C(COC(F)(F)F)=N/CC1CCC1

1: C1-O2-C3-C4 180°; O2-C3-C4-O5 117°; C3-C4-O5-C6 173°; C4-O5-C6-F7 -60°; C3-N10-C11-C12 107°, 0.00
2: C1-O2-C3-C4 -180°; O2-C3-C4-O5 112°; C3-C4-O5-C6 173°; C4-O5-C6-F7 59°; C3-N10-C11-C12 117°, 0.03
3: C1-O2-C3-C4 -179°; O2-C3-C4-O5 -116°; C3-C4-O5-C6 -172°; C4-O5-C6-F7 -59°; C3-N10-C11-C12 132°, 0.13
4: C1-O2-C3-C4 180°; O2-C3-C4-O5 124°; C3-C4-O5-C6 -81°; C4-O5-C6-F7 59°; C3-N10-C11-C12 108°, 0.16
5: C1-O2-C3-C4 -179°; O2-C3-C4-O5 -119°; C3-C4-O5-C6 -177°; C4-O5-C6-F7 -59°; C3-N10-C11-C12 147°, 0.19

### CC/N=C/c1cccs1

1: C1-C2-N3-C4 120°; N3-C4-C5-C6 -180°, 0.00
2: C1-C2-N3-C4 120°; N3-C4-C5-C6 1°, 1.49